Conformers (calculated, gas phase, atoms numbered as in the SMILES, hydrogens last, machine-learned potential, ±0.004 eV):

CC[C@@H](Br)CCCCO

conformer,shape,ΔE (eV)
1,C1-C2-C3-Br4 64°; C2-C3-C5-C6 173°; C3-C5-C6-C7 -176°; C5-C6-C7-C8 178°; C6-C7-C8-O9 -179°,0.000
2,C1-C2-C3-Br4 63°; C2-C3-C5-C6 178°; C3-C5-C6-C7 -57°; C5-C6-C7-C8 -175°; C6-C7-C8-O9 64°,0.002
3,C1-C2-C3-Br4 64°; C2-C3-C5-C6 173°; C3-C5-C6-C7 -178°; C5-C6-C7-C8 179°; C6-C7-C8-O9 -178°,0.002
4,C1-C2-C3-Br4 -70°; C2-C3-C5-C6 60°; C3-C5-C6-C7 177°; C5-C6-C7-C8 -179°; C6-C7-C8-O9 -62°,0.012
5,C1-C2-C3-Br4 -70°; C2-C3-C5-C6 59°; C3-C5-C6-C7 175°; C5-C6-C7-C8 179°; C6-C7-C8-O9 62°,0.014

CC[C@@H](Br)CC[N+](=O)[O-]

conformer,shape,ΔE (eV)
1,C1-C2-C3-Br4 64°; C2-C3-C5-C6 176°; C3-C5-C6-N7 -63°; C5-C6-N7-O8 -27°,0.000
2,C1-C2-C3-Br4 172°; C2-C3-C5-C6 176°; C3-C5-C6-N7 -65°; C5-C6-N7-O8 -20°,0.026
3,C1-C2-C3-Br4 64°; C2-C3-C5-C6 177°; C3-C5-C6-N7 -173°; C5-C6-N7-O8 87°,0.045
4,C1-C2-C3-Br4 -69°; C2-C3-C5-C6 57°; C3-C5-C6-N7 59°; C5-C6-N7-O8 -109°,0.066
5,C1-C2-C3-Br4 -67°; C2-C3-C5-C6 171°; C3-C5-C6-N7 -177°; C5-C6-N7-O8 88°,0.069

CC[C@@H](Br)CC[Si](C)(C)C

conformer,shape,ΔE (eV)
1,C1-C2-C3-Br4 64°; C2-C3-C5-C6 173°; C3-C5-C6-Si7 -178°; C5-C6-Si7-C8 -63°,0.000
2,C1-C2-C3-Br4 65°; C2-C3-C5-C6 68°; C3-C5-C6-Si7 175°; C5-C6-Si7-C8 180°,0.017
3,C1-C2-C3-Br4 177°; C2-C3-C5-C6 -53°; C3-C5-C6-Si7 -175°; C5-C6-Si7-C8 61°,0.022
4,C1-C2-C3-Br4 -68°; C2-C3-C5-C6 168°; C3-C5-C6-Si7 179°; C5-C6-Si7-C8 -63°,0.023
5,C1-C2-C3-Br4 63°; C2-C3-C5-C6 177°; C3-C5-C6-Si7 -60°; C5-C6-Si7-C8 -158°,0.026